Conformers (calculated, isolated molecules, atoms numbered as in the SMILES, hydrogens last, ±0.004 eV):

C=C[C@H]1CCNC[C@@]1(/C=N/[C@]1(F)CCO[C@@H](C=O)C1)NC(C)=O

conformer	shape	energy above the lowest (eV)
1	C1-C2-C3-C4 118°; C7-C8-C9-N10 -35°; C9-N10-C11-F12 8°; O15-C16-C17-O18 177°; C7-C8-N20-C21 -68°	0.000
2	C1-C2-C3-C4 -112°; C7-C8-C9-N10 -1°; C9-N10-C11-F12 1°; O15-C16-C17-O18 177°; C7-C8-N20-C21 173°; C2 on C3 axial; C9 on C8 axial; N20 on C8 equatorial; N10 on C11 equatorial; F12 on C11 axial; C17 on C16 axial	0.043
3	C1-C2-C3-C4 124°; C7-C8-C9-N10 -175°; C9-N10-C11-F12 -9°; O15-C16-C17-O18 -172°; C7-C8-N20-C21 -74°	0.070
4	C1-C2-C3-C4 -4°; C7-C8-C9-N10 -55°; C9-N10-C11-F12 3°; O15-C16-C17-O18 -2°; C7-C8-N20-C21 -66°	0.148
5	C1-C2-C3-C4 -1°; C7-C8-C9-N10 -8°; C9-N10-C11-F12 -4°; O15-C16-C17-O18 173°; C7-C8-N20-C21 -67°; C2 on C3 axial; C9 on C8 axial; N20 on C8 equatorial; N10 on C11 equatorial; F12 on C11 axial; C17 on C16 axial	0.180

C=C[C@H]1CCO[C@@H](Sc2ccccc2CCC(F)F)C1

conformer	shape	energy above the lowest (eV)
1	C1-C2-C3-C4 -1°; O6-C7-S8-C9 -64°; C7-S8-C9-C10 -70°; C13-C14-C15-C16 105°; C14-C15-C16-C17 -49°; C2 on C3 equatorial; S8 on C7 equatorial	0.000
2	C1-C2-C3-C4 0°; O6-C7-S8-C9 73°; C7-S8-C9-C10 -70°; C13-C14-C15-C16 41°; C14-C15-C16-C17 65°; C2 on C3 equatorial; S8 on C7 equatorial	0.108
3	C1-C2-C3-C4 119°; O6-C7-S8-C9 -76°; C7-S8-C9-C10 71°; C13-C14-C15-C16 81°; C14-C15-C16-C17 72°; C2 on C3 equatorial; S8 on C7 equatorial	0.149
4	C1-C2-C3-C4 -121°; O6-C7-S8-C9 -68°; C7-S8-C9-C10 -84°; C13-C14-C15-C16 -101°; C14-C15-C16-C17 59°	0.179
5	C1-C2-C3-C4 118°; O6-C7-S8-C9 -66°; C7-S8-C9-C10 85°; C13-C14-C15-C16 100°; C14-C15-C16-C17 -61°	0.179

C=C[C@H]1CCO[C@H]([Si](C)(C)CCO[C@H]2CNc3c[nH]cc32)CN1

conformer	shape	energy above the lowest (eV)
1	C1-C2-C3-C4 8°; O6-C7-Si8-C9 -171°; C7-Si8-C11-C12 -49°; Si8-C11-C12-O13 -51°; C11-C12-O13-C14 -173°	0.000
2	C1-C2-C3-C4 -126°; O6-C7-Si8-C9 -103°; C7-Si8-C11-C12 77°; Si8-C11-C12-O13 -50°; C11-C12-O13-C14 -172°	0.063
3	C1-C2-C3-C4 -131°; O6-C7-Si8-C9 -62°; C7-Si8-C11-C12 39°; Si8-C11-C12-O13 59°; C11-C12-O13-C14 -175°	0.089
4	C1-C2-C3-C4 -3°; O6-C7-Si8-C9 63°; C7-Si8-C11-C12 -93°; Si8-C11-C12-O13 55°; C11-C12-O13-C14 180°	0.110
5	C1-C2-C3-C4 -126°; O6-C7-Si8-C9 -158°; C7-Si8-C11-C12 -43°; Si8-C11-C12-O13 -44°; C11-C12-O13-C14 -171°	0.140

C=C[C@H]1CCO[C@H]([Si](C)(C)CCO[C@@H]2CNc3c[nH]cc32)CN1

conformer	shape	energy above the lowest (eV)
1	C1-C2-C3-C4 -6°; O6-C7-Si8-C9 55°; C7-Si8-C11-C12 -50°; Si8-C11-C12-O13 76°; C11-C12-O13-C14 -172°	0.000
2	C1-C2-C3-C4 112°; O6-C7-Si8-C9 77°; C7-Si8-C11-C12 -90°; Si8-C11-C12-O13 45°; C11-C12-O13-C14 173°	0.051
3	C1-C2-C3-C4 -111°; O6-C7-Si8-C9 167°; C7-Si8-C11-C12 47°; Si8-C11-C12-O13 179°; C11-C12-O13-C14 77°; hydrogen bond N16-H···O6 2.11 Å	0.165
4	C1-C2-C3-C4 121°; O6-C7-Si8-C9 81°; C7-Si8-C11-C12 -45°; Si8-C11-C12-O13 -46°; C11-C12-O13-C14 -167°	0.166
5	C1-C2-C3-C4 -6°; O6-C7-Si8-C9 -177°; C7-Si8-C11-C12 -42°; Si8-C11-C12-O13 -50°; C11-C12-O13-C14 178°	0.230

C=C[C@H]1CCO[C@@H]([Si](C)(C)CCO[C@@H]2CNc3c[nH]cc32)CN1

conformer	shape	energy above the lowest (eV)
1	C1-C2-C3-C4 -111°; O6-C7-Si8-C9 -23°; C7-Si8-C11-C12 59°; Si8-C11-C12-O13 30°; C11-C12-O13-C14 -180°	0.000
2	C1-C2-C3-C4 10°; O6-C7-Si8-C9 -65°; C7-Si8-C11-C12 81°; Si8-C11-C12-O13 -71°; C11-C12-O13-C14 166°	0.072
3	C1-C2-C3-C4 -3°; O6-C7-Si8-C9 173°; C7-Si8-C11-C12 88°; Si8-C11-C12-O13 -76°; C11-C12-O13-C14 166°; hydrogen bond N23-H···O13 2.10 Å	0.128
4	C1-C2-C3-C4 120°; O6-C7-Si8-C9 49°; C7-Si8-C11-C12 57°; Si8-C11-C12-O13 177°; C11-C12-O13-C14 -177°	0.232
5	C1-C2-C3-C4 -141°; O6-C7-Si8-C9 68°; C7-Si8-C11-C12 71°; Si8-C11-C12-O13 180°; C11-C12-O13-C14 -180°	0.256

C=C[C@H]1CCO[C@H]1C#CC[P@](C)C1CCCC1

conformer	shape	energy above the lowest (eV)
1	C1-C2-C3-C4 124°; C9-C10-P11-C12 53°; C10-P11-C13-C14 178°	0.000
2	C1-C2-C3-C4 123°; C9-C10-P11-C12 54°; C10-P11-C13-C14 -64°	0.012
3	C1-C2-C3-C4 123°; C9-C10-P11-C12 -68°; C10-P11-C13-C14 174°	0.063
4	C1-C2-C3-C4 1°; C9-C10-P11-C12 55°; C10-P11-C13-C14 180°	0.075
5	C1-C2-C3-C4 125°; C9-C10-P11-C12 -63°; C10-P11-C13-C14 173°	0.075